Molecules relaxed and distorted, calculated positions (Å). Atoms in the order of the SMILES, hydrogens last

## COS(=O)(=O)OCc1cccs1

Relaxed:
atom x y z
C1 -0.549 2.140 1.027
O2 -1.232 0.873 0.925
S3 -2.150 0.675 -0.326
O4 -2.738 -0.600 -0.155
O5 -2.914 1.843 -0.547
O6 -1.124 0.629 -1.519
C7 -0.421 -0.626 -1.765
C8 0.666 -0.881 -0.786
C9 0.623 -1.716 0.297
C10 1.814 -1.679 1.066
C11 2.736 -0.809 0.554
S12 2.164 -0.042 -0.863
H13 -1.276 2.946 1.064
H14 0.121 2.264 0.180
H15 0.016 2.080 1.949
H16 -0.044 -0.495 -2.775
H17 -1.148 -1.435 -1.743
H18 -0.246 -2.313 0.535
H19 1.981 -2.264 1.957
H20 3.721 -0.588 0.928

2.080 eV higher:
atom x y z
C1 -0.549 2.140 1.027
O2 -1.232 0.873 0.925
S3 -2.150 0.675 -0.326
O4 -2.738 -0.600 -0.155
O5 -2.914 1.843 -0.547
O6 -1.124 0.629 -1.519
C7 -0.421 -0.626 -1.765
C8 0.666 -0.881 -0.786
C9 0.623 -1.716 0.297
C10 1.814 -1.679 1.066
C11 2.736 -0.809 0.554
S12 1.993 0.188 -1.288
H13 -1.276 2.946 1.064
H14 0.121 2.264 0.180
H15 0.016 2.080 1.949
H16 -0.044 -0.495 -2.775
H17 -1.148 -1.435 -1.743
H18 -0.246 -2.313 0.535
H19 1.981 -2.264 1.957
H20 3.721 -0.588 0.928

## C=C[C@@H](O/C=C/CC(=O)O)c1ccc(N)cc1

Relaxed:
atom x y z
C1 -2.652 -0.700 -3.197
C2 -1.386 -0.844 -2.814
C3 -0.693 -0.011 -1.776
O4 -1.630 0.943 -1.287
C5 -1.143 1.965 -0.545
C6 0.125 2.215 -0.211
C7 0.475 3.407 0.632
C8 1.019 2.987 1.973
O9 0.534 3.242 3.043
O10 2.151 2.261 1.843
C11 -0.144 -0.882 -0.669
C12 1.211 -1.177 -0.591
C13 1.710 -2.002 0.411
C14 0.852 -2.544 1.367
N15 1.333 -3.412 2.349
C16 -0.513 -2.252 1.287
C17 -1.002 -1.437 0.279
H18 -3.281 0.067 -2.772
H19 -3.076 -1.356 -3.942
H20 -0.766 -1.623 -3.243
H21 0.139 0.523 -2.249
H22 -1.948 2.615 -0.230
H23 0.930 1.554 -0.490
H24 1.243 4.010 0.141
H25 -0.394 4.033 0.814
H26 2.413 2.013 2.738
H27 1.896 -0.750 -1.314
H28 2.770 -2.219 0.456
H29 2.308 -3.291 2.567
H30 0.773 -3.444 3.184
H31 -1.191 -2.674 2.018
H32 -2.060 -1.218 0.228

7.270 eV higher:
atom x y z
C1 -2.728 -0.601 -3.125
C2 -1.537 -0.890 -2.886
C3 -0.761 -0.018 -1.680
O4 -1.646 1.099 -1.192
C5 -1.251 1.988 -0.601
C6 0.197 2.139 -0.284
C7 0.486 3.391 0.632
C8 1.049 2.997 2.012
O9 0.475 3.176 3.022
O10 2.161 2.172 1.916
C11 -0.064 -0.966 -0.584
C12 1.238 -1.173 -0.568
C13 1.633 -1.862 0.461
C14 0.884 -2.497 1.310
N15 1.373 -3.469 2.303
C16 -0.458 -2.277 1.254
C17 -0.945 -1.375 0.242
H18 -3.254 0.136 -2.668
H19 -3.109 -1.565 -4.018
H20 -0.811 -1.593 -3.255
H21 0.229 0.599 -2.186
H22 -1.954 2.579 -0.321
H23 0.976 1.417 -0.631
H24 1.247 4.130 0.220
H25 -0.357 3.975 0.894
H26 2.497 2.029 2.817
H27 1.923 -0.743 -1.273
H28 2.745 -2.188 0.561
H29 2.355 -3.240 2.552
H30 0.853 -3.450 3.121
H31 -1.236 -2.578 2.000
H32 -2.036 -1.242 0.390

## CCCSSC[C@@H]1CO1

0.227 eV higher:
atom x y z
C1 3.323 -0.203 -0.515
C2 2.095 0.566 -0.170
C3 1.083 -0.209 0.647
S4 0.283 -1.610 -0.141
S5 -0.698 -0.728 -1.718
C6 -2.357 -0.454 -1.074
C7 -2.369 0.618 -0.034
C8 -2.418 0.254 1.375
O9 -3.613 0.656 0.740
H10 3.034 -1.080 -1.135
H11 3.847 -0.622 0.377
H12 4.008 0.364 -1.104
H13 2.386 1.417 0.463
H14 1.575 0.955 -1.023
H15 0.288 0.435 1.063
H16 1.538 -0.630 1.537
H17 -2.713 -1.407 -0.704
H18 -2.923 -0.215 -1.955
H19 -1.973 1.551 -0.326
H20 -2.027 0.965 2.153
H21 -2.362 -0.773 1.714

Relaxed:
atom x y z
C1 3.316 -0.234 -0.529
C2 2.092 0.585 -0.150
C3 1.075 -0.191 0.672
S4 0.320 -1.603 -0.192
S5 -0.678 -0.742 -1.741
C6 -2.343 -0.466 -1.074
C7 -2.395 0.606 -0.031
C8 -2.407 0.270 1.391
O9 -3.609 0.661 0.721
H10 3.039 -1.093 -1.136
H11 3.827 -0.604 0.362
H12 4.024 0.368 -1.095
H13 2.395 1.456 0.436
H14 1.600 0.967 -1.045
H15 0.277 0.457 1.029
H16 1.551 -0.652 1.543
H17 -2.740 -1.401 -0.684
H18 -2.934 -0.175 -1.945
H19 -2.010 1.575 -0.329
H20 -2.040 0.987 2.116
H21 -2.361 -0.772 1.682

## CC(=O)N/C=C\C(=O)OCOc1ccccc1

Relaxed:
atom x y z
C1 -1.693 -3.385 -4.199
C2 -1.386 -3.775 -2.780
O3 -1.728 -4.827 -2.287
N4 -0.646 -2.841 -2.077
C5 -0.253 -3.051 -0.784
C6 0.446 -2.167 -0.045
C7 0.846 -0.875 -0.579
O8 0.629 -0.473 -1.705
O9 1.518 -0.143 0.343
C10 1.877 1.174 -0.060
O11 0.817 2.062 0.063
C12 0.486 2.494 1.325
C13 0.948 1.907 2.498
C14 0.546 2.438 3.723
C15 -0.310 3.528 3.781
C16 -0.772 4.098 2.597
C17 -0.377 3.585 1.371
H18 -2.632 -3.842 -4.493
H19 -0.905 -3.770 -4.845
H20 -1.745 -2.306 -4.327
H21 -0.382 -1.957 -2.492
H22 -0.559 -4.007 -0.384
H23 0.710 -2.406 0.972
H24 2.708 1.452 0.585
H25 2.151 1.173 -1.109
H26 1.585 1.037 2.473
H27 0.903 1.981 4.634
H28 -0.620 3.927 4.735
H29 -1.440 4.946 2.627
H30 -0.720 4.016 0.442

0.851 eV higher:
atom x y z
C1 -1.692 -3.409 -4.223
C2 -1.366 -3.801 -2.762
O3 -1.738 -4.851 -2.270
N4 -0.640 -2.833 -2.026
C5 -0.234 -3.056 -0.774
C6 0.436 -2.200 -0.045
C7 0.896 -0.864 -0.566
O8 0.626 -0.487 -1.687
O9 1.506 -0.153 0.327
C10 1.920 1.210 -0.033
O11 0.777 2.090 0.082
C12 0.469 2.522 1.368
C13 0.971 1.910 2.479
C14 0.559 2.483 3.736
C15 -0.277 3.512 3.788
C16 -0.760 4.112 2.606
C17 -0.376 3.565 1.386
H18 -2.664 -3.817 -4.515
H19 -0.894 -3.759 -4.844
H20 -1.775 -2.297 -4.327
H21 -0.337 -1.952 -2.467
H22 -0.587 -4.008 -0.412
H23 0.664 -2.414 0.962
H24 2.734 1.437 0.582
H25 2.160 1.182 -1.112
H26 1.575 1.051 2.454
H27 0.849 1.979 4.627
H28 -0.605 3.928 4.758
H29 -1.446 4.988 2.614
H30 -0.749 4.022 0.411

## O=C(O)[C@@H](Nc1ccncc1)c1ccco1

Relaxed:
atom x y z
O1 -1.794 -2.786 0.985
C2 -1.814 -1.658 1.399
O3 -2.769 -1.167 2.197
C4 -0.779 -0.598 1.055
N5 0.350 -1.277 0.494
C6 1.470 -0.621 0.051
C7 1.715 0.727 0.326
C8 2.894 1.299 -0.134
N9 3.829 0.658 -0.837
C10 3.578 -0.632 -1.096
C11 2.442 -1.306 -0.687
C12 -1.402 0.410 0.131
C13 -1.624 0.416 -1.206
C14 -2.243 1.673 -1.497
C15 -2.345 2.325 -0.313
O16 -1.833 1.569 0.696
H17 -3.414 -1.873 2.330
H18 -0.518 -0.079 1.982
H19 0.163 -2.204 0.150
H20 1.011 1.332 0.879
H21 3.091 2.343 0.077
H22 4.333 -1.157 -1.665
H23 2.310 -2.352 -0.933
H24 -1.362 -0.367 -1.897
H25 -2.560 2.041 -2.456
H26 -2.728 3.286 -0.029

0.154 eV higher:
atom x y z
O1 -1.794 -2.786 0.985
C2 -1.814 -1.658 1.399
O3 -2.769 -1.167 2.197
C4 -0.779 -0.598 1.055
N5 0.350 -1.277 0.494
C6 1.470 -0.621 0.051
C7 1.715 0.727 0.326
C8 2.894 1.299 -0.134
N9 3.829 0.658 -0.837
C10 3.578 -0.632 -1.096
C11 2.442 -1.306 -0.687
C12 -1.402 0.410 0.131
C13 -1.624 0.416 -1.206
C14 -2.243 1.673 -1.497
C15 -2.345 2.325 -0.313
O16 -1.833 1.569 0.696
H17 -3.414 -1.873 2.330
H18 -0.518 -0.079 1.982
H19 0.163 -2.204 0.150
H20 1.011 1.332 0.879
H21 3.091 2.343 0.077
H22 4.333 -1.157 -1.665
H23 2.319 -2.267 -0.914
H24 -1.362 -0.367 -1.897
H25 -2.560 2.041 -2.456
H26 -2.728 3.286 -0.029

## C/C(S)=C/c1ccc(C(F)(F)F)cc1

4.505 eV higher:
atom x y z
C1 0.017 -4.030 0.923
C2 -0.066 -2.510 1.012
S3 -0.652 -1.950 2.453
C4 0.191 -1.750 -0.111
C5 0.234 -0.221 -0.421
C6 -0.186 0.204 -1.481
C7 -0.159 1.634 -1.703
C8 0.061 2.435 -0.533
C9 -0.096 3.937 -0.843
F10 -0.026 4.678 0.232
F11 1.048 4.367 -1.574
F12 -1.050 4.334 -1.397
C13 0.353 1.978 0.570
C14 0.490 0.640 0.700
H15 -0.899 -4.509 0.991
H16 0.254 -4.256 -0.149
H17 0.544 -4.450 1.623
H18 -1.063 -3.029 2.830
H19 0.569 -2.294 -1.017
H20 -0.256 -0.426 -2.353
H21 -0.429 2.059 -2.630
H22 0.581 2.615 1.435
H23 0.616 0.290 1.788

Relaxed:
atom x y z
C1 -0.016 -4.008 0.809
C2 -0.093 -2.512 0.885
S3 -0.660 -1.855 2.420
C4 0.240 -1.739 -0.162
C5 0.191 -0.279 -0.277
C6 -0.101 0.276 -1.532
C7 -0.187 1.646 -1.706
C8 0.033 2.494 -0.622
C9 -0.032 3.975 -0.839
F10 -0.022 4.658 0.308
F11 1.006 4.414 -1.567
F12 -1.140 4.329 -1.504
C13 0.352 1.967 0.621
C14 0.434 0.589 0.790
H15 -0.996 -4.452 0.990
H16 0.329 -4.322 -0.174
H17 0.668 -4.399 1.562
H18 -1.109 -3.022 2.893
H19 0.537 -2.265 -1.062
H20 -0.275 -0.382 -2.371
H21 -0.428 2.059 -2.675
H22 0.541 2.626 1.455
H23 0.719 0.199 1.756